## Reaction energies, calculated (gas phase, 298.15 K, from a machine-learned potential, ±0.03 eV)

| reaction | reaction enthalpy (eV) | ΔG (eV) |
| --- | --- | --- |
| Fc1nnnn1C(F)F + chlorine, ClCl = Fc1nnnn1C(F)(F)Cl + hydrogen chloride, Cl | -0.960 | -0.915 |